## Calculated acidities (isolated molecules, 298.15 K, from a machine-learned potential, ±0.02 eV)

### CN(C)C(N)C(=O)NCC(C)(C)C

{"ion_formed": "CN(C)C(N)C(=O)[N-]CC(C)(C)C", "atom": "N", "deprotonation_enthalpy_ev": 15.464}
{"ion_formed": "CN(C)[C-](N)C(=O)NCC(C)(C)C", "atom": "C", "deprotonation_enthalpy_ev": 16.299}
{"ion_formed": "CN(C)C([NH-])C(=O)NCC(C)(C)C", "atom": "N", "deprotonation_enthalpy_ev": 16.306}

### CN(C)C(N)C(=O)NCC(F)(F)F

{"ion_formed": "CN(C)C(N)C(=O)[N-]CC(F)(F)F", "atom": "N", "deprotonation_enthalpy_ev": 14.987}
{"ion_formed": "CN(C)[C-](N)C(=O)NCC(F)(F)F", "atom": "C", "deprotonation_enthalpy_ev": 15.962}
{"ion_formed": "CN(C)C([NH-])C(=O)NCC(F)(F)F", "atom": "N", "deprotonation_enthalpy_ev": 16.096}

### CN(C)C(N)C(=O)NCC1CC1

{"ion_formed": "CN(C)C(N)C(=O)[N-]CC1CC1", "atom": "N", "deprotonation_enthalpy_ev": 15.450}
{"ion_formed": "CN(C)[C-](N)C(=O)NCC1CC1", "atom": "C", "deprotonation_enthalpy_ev": 16.301}
{"ion_formed": "CN(C)C([NH-])C(=O)NCC1CC1", "atom": "N", "deprotonation_enthalpy_ev": 16.317}

### CN(C)C(N)C(=O)NCC1CO1

{"ion_formed": "CN(C)C(N)C(=O)[N-]CC1CO1", "atom": "N", "deprotonation_enthalpy_ev": 15.339}
{"ion_formed": "CN(C)[C-](N)C(=O)NCC1CO1", "atom": "C", "deprotonation_enthalpy_ev": 16.174}
{"ion_formed": "CN(C)C([NH-])C(=O)NCC1CO1", "atom": "N", "deprotonation_enthalpy_ev": 16.212}

### CN(C)C(N)C(=O)NCF

{"ion_formed": "CN(C)C(N)C(=O)[N-]CF", "atom": "N", "deprotonation_enthalpy_ev": 15.168}
{"ion_formed": "CN(C)[C-](N)C(=O)NCF", "atom": "C", "deprotonation_enthalpy_ev": 15.962}
{"ion_formed": "CN(C)C([NH-])C(=O)NCF", "atom": "N", "deprotonation_enthalpy_ev": 16.145}

### CN(C)C(N)C(=O)NCN

{"ion_formed": "CN(C)C(N)C(=O)[N-]CN", "atom": "N", "deprotonation_enthalpy_ev": 15.403}
{"ion_formed": "CN(C)[C-](N)C(=O)NCN", "atom": "C", "deprotonation_enthalpy_ev": 16.175}
{"ion_formed": "CN(C)C([NH-])C(=O)NCN", "atom": "N", "deprotonation_enthalpy_ev": 16.273}
{"ion_formed": "CN(C)C(N)C(=O)NC[NH-]", "atom": "N", "deprotonation_enthalpy_ev": 16.631}

### CN(C)C(N)C(=O)NCS

{"ion_formed": "CN(C)C(N)C(=O)NC[S-]", "atom": "S", "deprotonation_enthalpy_ev": 14.942}
{"ion_formed": "CN(C)C(N)C(=O)[N-]CS", "atom": "N", "deprotonation_enthalpy_ev": 15.249}
{"ion_formed": "CN(C)[C-](N)C(=O)NCS", "atom": "C", "deprotonation_enthalpy_ev": 16.004}
{"ion_formed": "CN(C)C([NH-])C(=O)NCS", "atom": "N", "deprotonation_enthalpy_ev": 16.242}

### CN(C)C(N)C(=O)NC[N+](=O)[O-]

{"ion_formed": "CN(C)C(N)C(=O)[N-]C[N+](=O)[O-]", "atom": "N", "deprotonation_enthalpy_ev": 14.963}
{"ion_formed": "CN(C)C(N)C(=O)N[CH-][N+](=O)[O-]", "atom": "C", "deprotonation_enthalpy_ev": 15.016}
{"ion_formed": "CN(C)[C-](N)C(=O)NC[N+](=O)[O-]", "atom": "C", "deprotonation_enthalpy_ev": 15.684}